Calculated positions (pm), molecules relaxed and distorted. Atoms in the order of the SMILES, hydrogens last

C#CCC[C@H](C=O)[Si](C)(C)C:

Relaxed:
{"atoms": ["C", "C", "C", "C", "C", "C", "O", "Si", "C", "C", "C", "H", "H", "H", "H", "H", "H", "H", "H", "H", "H", "H", "H", "H", "H", "H", "H"],
 "positions": [[256.9, 237.3, 210.1], [188.0, 253.5, 112.4], [102.5, 268.8, -5.2], [-3.8, 158.7, -14.4], [56.3, 18.7, -24.5], [127.8, -4.1, -153.1], [109.3, 59.8, -254.5], [-76.4, -116.7, -3.6], [-210.5, -88.5, -129.8], [-144.3, -104.0, 169.7], [2.1, -284.3, -28.7], [318.4, 225.3, 295.7], [164.1, 267.4, -95.2], [54.0, 366.4, -1.3], [-64.8, 177.7, -102.7], [-68.8, 165.3, 73.0], [127.5, 0.7, 57.0], [200.0, -87.9, -153.4], [-261.0, 6.8, -113.7], [-285.8, -167.4, -124.2], [-169.8, -87.8, -231.0], [-194.4, -8.7, 186.7], [-216.9, -183.3, 187.9], [-64.8, -113.9, 243.7], [85.8, -299.8, 39.6], [-70.9, -363.3, -10.1], [39.2, -297.0, -130.5]]}

1066 zJ higher:
{"atoms": ["C", "C", "C", "C", "C", "C", "O", "Si", "C", "C", "C", "H", "H", "H", "H", "H", "H", "H", "H", "H", "H", "H", "H", "H", "H", "H", "H"],
 "positions": [[254.8, 227.4, 214.8], [201.2, 238.7, 102.6], [103.8, 259.0, -4.0], [-9.7, 143.9, -13.4], [56.7, -2.9, -15.7], [108.9, -0.7, -158.1], [110.8, 61.0, -247.1], [-67.0, -113.6, -12.9], [-210.1, -96.7, -119.9], [-154.2, -101.5, 172.5], [2.2, -277.0, -17.4], [304.2, 228.5, 300.8], [164.9, 274.9, -90.4], [65.4, 351.1, -14.2], [-69.4, 181.5, -89.0], [-65.6, 168.1, 96.9], [119.7, -2.6, 62.6], [201.5, -67.4, -136.1], [-254.4, 15.4, -125.2], [-285.1, -171.1, -115.2], [-187.2, -89.8, -229.0], [-171.8, 0.2, 186.5], [-219.1, -189.3, 185.8], [-58.3, -117.6, 238.0], [73.0, -294.6, 41.1], [-78.0, -355.0, 2.7], [47.1, -306.8, -129.7]]}

N[C@H](Cc1ccncc1)Oc1ccccc1:

Relaxed:
{"atoms": ["N", "C", "C", "C", "C", "C", "N", "C", "C", "O", "C", "C", "C", "C", "C", "C", "H", "H", "H", "H", "H", "H", "H", "H", "H", "H", "H", "H", "H", "H"],
 "positions": [[-79.2, -172.0, 14.2], [-82.5, -52.3, 92.0], [-207.6, 29.3, 62.2], [-222.6, 63.8, -83.3], [-157.3, 173.1, -139.7], [-173.2, 199.1, -275.1], [-248.1, 124.8, -357.2], [-310.4, 20.2, -302.6], [-300.9, -14.0, -168.1], [27.7, 37.0, 68.3], [152.2, -3.1, 106.7], [178.4, -110.9, 191.1], [310.3, -140.4, 225.8], [415.6, -64.2, 177.5], [388.4, 43.2, 92.9], [258.0, 73.4, 57.4], [3.8, -226.5, 33.2], [-80.3, -150.2, -84.6], [-82.8, -79.2, 197.7], [-202.9, 120.3, 121.9], [-293.4, -29.0, 95.2], [-94.6, 236.8, -78.9], [-123.3, 283.9, -320.4], [-371.1, -39.2, -369.7], [-354.2, -100.1, -130.2], [98.7, -171.5, 231.5], [329.6, -224.0, 291.6], [517.2, -87.9, 205.0], [469.3, 103.4, 54.2], [235.5, 156.1, -8.4]]}

440 zJ higher:
{"atoms": ["N", "C", "C", "C", "C", "C", "N", "C", "C", "O", "C", "C", "C", "C", "C", "C", "H", "H", "H", "H", "H", "H", "H", "H", "H", "H", "H", "H", "H", "H"],
 "positions": [[-75.9, -177.4, 15.9], [-78.3, -49.0, 92.6], [-204.6, 31.2, 58.3], [-228.4, 58.9, -80.1], [-154.6, 170.7, -140.4], [-177.7, 196.7, -273.3], [-245.0, 124.1, -355.0], [-303.0, 20.1, -295.0], [-304.8, -23.2, -172.6], [20.1, 35.7, 68.5], [158.0, -2.3, 114.2], [177.2, -109.7, 197.9], [311.0, -136.6, 221.6], [418.2, -64.5, 181.6], [382.7, 38.1, 95.1], [264.4, 78.2, 57.2], [4.1, -231.1, 32.9], [-85.0, -139.3, -82.5], [-81.0, -87.7, 189.3], [-202.9, 123.3, 119.8], [-296.8, -31.5, 93.9], [-96.1, 236.4, -81.3], [-128.9, 283.9, -315.8], [-367.3, -37.0, -363.2], [-359.6, -100.5, -129.5], [101.5, -179.0, 230.6], [322.6, -224.6, 295.2], [516.7, -88.4, 203.6], [470.5, 102.4, 49.2], [235.4, 149.9, -9.1]]}